# Reaction thermochemistry (computed, isolated molecules, 298.15 K, from a machine-learned potential, ±2 kJ/mol)

reaction: type; ΔH (kJ/mol)
- O=C(OCF)C(O)Br + O -> O=C(O)C(O)Br + OCF: hydrolysis of the C(=O)-O bond; -2
- O=C(OCF)C(O)Br + N -> NC(O)C(=O)OCF + Br: exchange of bromine for amino; -1
- Nc1cnc(CO)nc1 -> Nc1cnc(C=O)nc1 + [H][H]: loss of hydrogen from the alcohol; 87
- Nc1cnc(CO)nc1 + ClCl -> Nc1cnc(CO)nc1Cl + Cl: chlorination of the aromatic ring; -135
- COC1CC(O)CO1 -> COC1C=CCO1 + O: loss of water; 55
- COC1CC(O)CO1 -> COC1CC(=O)CO1 + [H][H]: loss of hydrogen from the alcohol; 68
- O=C(C=CO)CC(F)F + Cl -> O=C(CC(F)F)C(Cl)CO: addition of hydrogen chloride to the C=C bond; 13
- O=C(C=CO)CC(F)F + C=CC=C -> O=C(CC(F)F)C1CC=CCC1O: Diels-Alder reaction with 1,3-butadiene; -120